Computed conformers of CC(=O)N[C@H]1C[C@H]2C[C@]23[C@@H](CC[C@H]3C(N)=O)N1 (gas phase, atoms numbered as in the SMILES, hydrogens last, machine-learned potential, ±0.1 kcal/mol)

conformer: shape | energy above the lowest (kcal/mol)
1: C1-C2-N4-C5 -176°; C2-N4-C5-C6 -59°; C12-C13-C14-N15 -129°; C13-C14-N15-H34 175° | 0.00
2: C1-C2-N4-C5 177°; C2-N4-C5-C6 166°; C12-C13-C14-N15 56°; C13-C14-N15-H34 171°; N4 on C5 equatorial; C8 on C7 equatorial; C8 on C9 equatorial; C13 on C9 axial; C11 on C10 equatorial | 0.99
3: C1-C2-N4-C5 175°; C2-N4-C5-C6 164°; C12-C13-C14-N15 -134°; C13-C14-N15-H34 14°; N4 on C5 equatorial; C8 on C7 equatorial; C8 on C9 equatorial; C13 on C9 axial; C11 on C10 equatorial | 1.47
4: C1-C2-N4-C5 172°; C2-N4-C5-C6 166°; C12-C13-C14-N15 -134°; C13-C14-N15-H34 174°; N4 on C5 equatorial; C8 on C7 equatorial; C8 on C9 equatorial; C13 on C9 axial; C11 on C10 equatorial | 1.48